## Bond dissociation enthalpy by substituent, calculated (isolated molecules, 298.15 K, ±2 kJ/mol)

substituent: molecule; product; bond dissociation enthalpy (kJ/mol)
methoxy: COc1ccc(C(F)(F)F)o1; COc1c[c]c(C(F)(F)F)o1 + [H]; 505
methylthio: CSc1ccc(C(F)(F)F)o1; CSc1c[c]c(C(F)(F)F)o1 + [H]; 506
aminomethyl: NCc1ccc(C(F)(F)F)o1; NCc1c[c]c(C(F)(F)F)o1 + [H]; 506
methyl: Cc1ccc(C(F)(F)F)o1; Cc1c[c]c(C(F)(F)F)o1 + [H]; 506
mercapto: FC(F)(F)c1ccc(S)o1; FC(F)(F)c1[c]cc(S)o1 + [H]; 506
bromo: FC(F)(F)c1ccc(Br)o1; FC(F)(F)c1[c]cc(Br)o1 + [H]; 507
methoxycarbonyl: COC(=O)c1ccc(C(F)(F)F)o1; COC(=O)c1c[c]c(C(F)(F)F)o1 + [H]; 508
cyano: N#Cc1ccc(C(F)(F)F)o1; N#Cc1c[c]c(C(F)(F)F)o1 + [H]; 510

dimethylamino: C=CN1CCC(N(C)C)CC1; C=CN1[CH]CC(N(C)C)CC1 + [H]; 381
formyl: C=CN1CCC(C=O)CC1; C=CN1[CH]CC(C=O)CC1 + [H]; 381
amino: C=CN1CCC(N)CC1; C=CN1[CH]CC(N)CC1 + [H]; 381
methylthio: C=CN1CCC(SC)CC1; C=CN1[CH]CC(SC)CC1 + [H]; 381
acetoxy: C=CN1CCC(OC(C)=O)CC1; C=CN1[CH]CC(OC(C)=O)CC1 + [H]; 381
methoxycarbonyl: C=CN1CCC(C(=O)OC)CC1; C=CN1[CH]CC(C(=O)OC)CC1 + [H]; 382
methylsulfonyl: C=CN1CCC(S(C)(=O)=O)CC1; C=CN1[CH]CC(S(C)(=O)=O)CC1 + [H]; 383
acetamido: C=CN1CCC(NC(C)=O)CC1; C=CN1[CH]CC(NC(C)=O)CC1 + [H]; 397